# Deprotonation enthalpies, computed (gas phase, 298.15 K, ±0.4 kcal/mol)

## NN=Cc1ccncc1

ion formed: atom, deprotonation enthalpy (kcal/mol)
- [NH-]N=Cc1ccncc1: N, 350.9

## C#CC=NO

- C#CC=N[O-]: O, 351.1
- [C-]#CC=NO: C, 366.6

## C#CCC=NO

- C#CCC=N[O-]: O, 357.8
- [C-]#CCC=NO: C, 375.7

## C=C(C)C=NO

- C=C(C)C=N[O-]: O, 356.9